Tautomeric equilibria (computed, gas phase, 298.15 K, ±0.6 kcal/mol)

tautomer A                  tautomer B                    ΔH (A to B) (kcal/mol)  ΔG (A to B) (kcal/mol)
Cc1csc(S)n1                 Cc1csc(=S)[nH]1               -2.9                    -2.3
NC(=O)c1cccc(NCC(=O)O)c1    N=C(O)c1cccc(N=CC(O)O)c1      34.0                    34.2
NC(=O)c1cccc(NCC(=O)O)c1    N=C(O)c1cccc(NC=C(O)O)c1      33.5                    33.9
NC(=O)c1cccc(NCC(=O)O)c1    NC(=O)c1cccc(N=CC(O)O)c1      22.6                    22.5
NC(=O)c1cccc(NCC(=O)O)c1    NC(=O)c1cccc(NC=C(O)O)c1      22.2                    22.3
COCCC(=O)NCC(=O)O           COCCC(=O)NC=C(O)O             19.1                    19.9
COCCC(=O)NCC(=O)O           COCC=C(O)NCC(=O)O             22.9                    23.4
COCCC(=O)NCC(=O)O           COCCC(O)=NC=C(O)O             30.6                    30.9
COCCC(=O)NCC(=O)O           COCCC(O)=NCC(=O)O             11.6                    12.0
CC(=O)NC1CC(C(C)(C)C)OC1=O  CC(O)=NC1=C(O)OC(C(C)(C)C)C1  36.0                    36.4
CC(=O)NC1CC(C(C)(C)C)OC1=O  CC(=O)NC1=C(O)OC(C(C)(C)C)C1  20.6                    21.3
CC(=O)NC1CC(C(C)(C)C)OC1=O  C=C(O)NC1CC(C(C)(C)C)OC1=O    24.9                    25.8
CC(=O)NC1CC(C(C)(C)C)OC1=O  CC(O)=NC1CC(C(C)(C)C)OC1=O    11.0                    12.4